## Vibrations (computed, isolated molecules, harmonic)

### O/N=C(\CCl)CCc1ccccc1, C10H12ClNO

Harmonic vibrations (cm^-1): 28, 31, 50, 58, 109, 155, 202, 265, 322, 342, 359, 398, 412, 426, 503, 555, 575, 628, 652, 713, 759, 767, 779, 809, 862, 893, 932, 945, 964, 989, 1004, 1007, 1019, 1033, 1050, 1103, 1162, 1173, 1188, 1199, 1230, 1234, 1277, 1306, 1332, 1352, 1368, 1370, 1419, 1484, 1487, 1490, 1499, 1533, 1632, 1653, 1704, 3048, 3054, 3099, 3114, 3116, 3168, 3173, 3187, 3196, 3199, 3208, 3849
Zero-point energy: 533.6 kJ/mol
Entropy at 298.15 K (vibrations below 60 cm^-1 counted as 60): 472.0 J/(mol K)
Rotational constants (GHz): 0.966, 0.464, 0.421

### O/N=C(/CF)B(O)O, C2H5BFNO3

Harmonic vibrations (cm^-1): 54, 81, 156, 228, 289, 313, 379, 435, 446, 452, 587, 643, 667, 680, 752, 938, 1024, 1030, 1070, 1080, 1214, 1271, 1370, 1396, 1413, 1472, 1509, 1676, 3078, 3142, 3812, 3851, 3856
Zero-point energy: 241.4 kJ/mol
Entropy at 298.15 K (vibrations below 60 cm^-1 counted as 60): 378.2 J/(mol K)
Rotational constants (GHz): 2.378, 1.812, 1.120

### O/N=C(\CF)Cc1ccco1, C7H8FNO2

Harmonic vibrations (cm^-1): 27, 54, 63, 76, 204, 251, 260, 335, 359, 395, 452, 535, 611, 617, 668, 741, 756, 812, 831, 879, 898, 910, 949, 990, 1028, 1034, 1088, 1105, 1164, 1191, 1245, 1267, 1280, 1314, 1336, 1387, 1413, 1427, 1464, 1497, 1547, 1642, 1717, 3070, 3077, 3135, 3137, 3260, 3271, 3293, 3850
Zero-point energy: 382.3 kJ/mol
Entropy at 298.15 K (vibrations below 60 cm^-1 counted as 60): 427.6 J/(mol K)
Rotational constants (GHz): 1.910, 0.731, 0.602

### O/N=C(\COC(F)(F)F)B(O)O, C3H5BF3NO4

Harmonic vibrations (cm^-1): 17, 25, 59, 112, 116, 149, 211, 263, 301, 376, 399, 438, 453, 470, 530, 566, 579, 624, 625, 640, 676, 711, 818, 912, 972, 1018, 1032, 1047, 1079, 1190, 1191, 1269, 1282, 1316, 1371, 1426, 1461, 1465, 1521, 1668, 3083, 3146, 3828, 3834, 3859
Zero-point energy: 287.9 kJ/mol
Entropy at 298.15 K (vibrations below 60 cm^-1 counted as 60): 457.0 J/(mol K)
Rotational constants (GHz): 1.471, 0.515, 0.422

### O/N=C(\COC(F)(F)F)[C@H]1CO1, C5H6F3NO3

Harmonic vibrations (cm^-1): 35, 44, 73, 91, 164, 193, 234, 278, 343, 370, 436, 444, 456, 469, 578, 606, 626, 662, 712, 809, 847, 858, 903, 974, 1014, 1052, 1082, 1109, 1167, 1179, 1208, 1232, 1270, 1301, 1320, 1328, 1377, 1418, 1466, 1511, 1536, 1702, 3114, 3125, 3172, 3179, 3225, 3844
Zero-point energy: 323.8 kJ/mol
Entropy at 298.15 K (vibrations below 60 cm^-1 counted as 60): 443.2 J/(mol K)
Rotational constants (GHz): 1.388, 0.705, 0.549

### O/N=C(\COc1ccccc1)B(O)O, C8H10BNO4

Harmonic vibrations (cm^-1): 28, 40, 68, 82, 144, 176, 212, 236, 244, 260, 383, 412, 420, 456, 482, 513, 530, 579, 618, 621, 632, 664, 701, 713, 765, 772, 831, 848, 901, 967, 979, 1000, 1015, 1029, 1046, 1051, 1094, 1106, 1119, 1173, 1193, 1208, 1266, 1281, 1328, 1350, 1362, 1396, 1420, 1490, 1492, 1498, 1536, 1641, 1653, 1667, 3022, 3067, 3187, 3193, 3203, 3213, 3223, 3796, 3834, 3838
Zero-point energy: 486.1 kJ/mol
Entropy at 298.15 K (vibrations below 60 cm^-1 counted as 60): 475.3 J/(mol K)
Rotational constants (GHz): 1.386, 0.348, 0.278